Electron affinities of radicals, computed (isolated molecules, 298.15 K, ±2 kJ/mol)

radical: anion | electron affinity (kJ/mol)
[O]CCC(O)CC1CCC1: [O-]CCC(O)CC1CCC1 | 253.6
[O]C(CCO)CC1CCC1: [O-]C(CCO)CC1CCC1 | 262.9
[C]#Cc1ccc(C(=O)O)cc1OC: [C-]#Cc1ccc(C(=O)O)cc1OC | 336.7
C#Cc1ccc(C([O])=O)cc1OC: C#Cc1ccc(C(=O)[O-])cc1OC | 365.1